## Conformers (calculated, gas phase, atoms numbered as in the SMILES, hydrogens last, machine-learned potential, ±0.4 kJ/mol)

### C#CC[C@@H]1C=C[C@H](c2cccs2)C=C1

conformer	shape	ΔE (kJ/mol)
1	C2-C3-C4-C5 -62°; C6-C7-C8-C9 118°	0.00
2	C2-C3-C4-C5 63°; C6-C7-C8-C9 116°	2.62
3	C2-C3-C4-C5 -62°; C6-C7-C8-C9 -59°	3.18
4	C2-C3-C4-C5 63°; C6-C7-C8-C9 -62°	3.41

### O=C(O)/C=N/C(=O)Cc1ccc(Cl)cc1

conformer	shape	ΔE (kJ/mol)
1	O1-C2-O3-H16 180°; O1-C2-C4-N5 178°; C4-N5-C6-O7 -84°; N5-C6-C8-C9 -75°; C6-C8-C9-C10 -69°; hydrogen bond O3-H···N5 2.08 Å	0.00
2	O1-C2-O3-H16 179°; O1-C2-C4-N5 179°; C4-N5-C6-O7 -78°; N5-C6-C8-C9 -68°; C6-C8-C9-C10 101°; hydrogen bond O3-H···N5 2.08 Å	0.15
3	O1-C2-O3-H16 180°; O1-C2-C4-N5 -178°; C4-N5-C6-O7 52°; N5-C6-C8-C9 -78°; C6-C8-C9-C10 110°; hydrogen bond O3-H···N5 2.08 Å	3.47

### O=C(O)/C=N\C(=O)Cc1ccc(Cl)cc1

conformer	shape	ΔE (kJ/mol)
1	O1-C2-O3-H16 -1°; O1-C2-C4-N5 13°; C4-N5-C6-O7 87°; N5-C6-C8-C9 25°; C6-C8-C9-C10 95°	0.00
2	O1-C2-O3-H16 1°; O1-C2-C4-N5 -12°; C4-N5-C6-O7 -86°; N5-C6-C8-C9 -29°; C6-C8-C9-C10 86°	0.04
3	O1-C2-O3-H16 2°; O1-C2-C4-N5 -16°; C4-N5-C6-O7 -88°; N5-C6-C8-C9 -167°; C6-C8-C9-C10 -81°	2.69
4	O1-C2-O3-H16 -180°; O1-C2-C4-N5 -143°; C4-N5-C6-O7 -72°; N5-C6-C8-C9 -67°; C6-C8-C9-C10 -72°; hydrogen bond O3-H···O7 1.90 Å	7.19